(KCl)5 clusters (from a machine-learned potential, ±0.5 kcal/mol), calculated

| isomer | shape | neighbours per atom | relative energy (kcal/mol) |
| --- | --- | --- | --- |
| A | compact | 3.4 | 0 |
| B | compact | 3.0 | 1 |
| C | compact | 3.0 | 2 |

Isomer A (Å):
atom,x,y,z
Cl,-2.849,-0.753,-0.162
K,2.584,-2.789,-0.675
K,-1.570,-3.060,-1.290
Cl,0.581,-1.033,-2.332
Cl,0.054,2.448,-0.294
K,-1.730,1.073,-2.070
K,2.429,1.344,-1.464
Cl,3.179,-0.356,0.723
Cl,0.278,-3.552,0.849
K,0.039,-0.404,1.080

Neighbours:
Cl: 4 with 3 K, 1 with 5 K
K: 4 with 3 Cl, 1 with 5 Cl

Isomer B (Å):
atom,x,y,z
K,1.389,4.819,-0.655
K,2.441,0.326,-0.937
Cl,0.316,5.077,-3.279
K,-1.248,-0.316,0.132
K,-1.044,2.610,-2.857
Cl,-0.690,2.665,0.267
Cl,1.225,-0.779,1.588
Cl,-0.053,-0.150,-2.525
K,1.366,2.003,2.408
Cl,3.315,2.853,0.411

Neighbours:
Cl: 3 with 3 K, 1 with 2 K, 1 with 4 K
K: 5 with 3 Cl

Isomer C (Å):
K (-0.74, -0.00, -3.01); K (1.36, -0.38, 0.76); Cl (0.01, 1.96, 1.92); Cl (-2.18, 2.32, -1.71); Cl (-1.24, -1.66, -0.06); K (-1.99, -3.80, -1.89); K (0.41, 3.29, -0.72); K (-2.52, 0.92, 0.81); Cl (-1.63, -2.48, -4.32); Cl (1.86, 0.95, -1.78)

Neighbours:
Cl: 3 with 3 K, 1 with 4 K, 1 with 2 K
K: 3 with 3 Cl, 1 with 4 Cl, 1 with 2 Cl


MgO2H2 clusters (±0.05 eV)

isomer,shape,neighbours per atom,relative energy (eV)
A,straight,1.6,0.0
B,long,2.0,4.5
C,flat,2.0,4.6
D,flat,1.6,5.4
E,flat,1.6,6.7

Isomer A (Å):
H -2.759 0.881 -0.282
H 0.319 -2.194 -3.435
Mg -1.210 -0.642 -1.865
O -0.261 -1.600 -2.982
O -2.160 0.323 -0.755

Neighbours:
H: 2 with 1 O
Mg: 1 with 2 O
O: 2 with 1 H and 1 Mg

Isomer B (Å):
5
MgH2O2
O      -0.391     -2.908     -2.001
H      -0.280      0.181     -0.271
O       0.491     -3.238     -0.798
Mg     -0.233     -1.369     -0.930
H       1.260     -3.606     -1.240

Neighbours:
H: 1 with 1 Mg, 1 with 1 O
Mg: 1 with 1 H and 2 O
O: 1 with 1 Mg and 1 O, 1 with 1 H and 1 Mg and 1 O

Isomer C (Å):
5
MgH2O2
O       0.099     -0.541      1.081
H      -0.370     -1.306      0.750
H       1.859      2.234      2.307
Mg      0.763      0.961      2.181
O      -0.606     -0.310      2.420

Neighbours:
H: 1 with 1 O, 1 with 1 Mg
Mg: 1 with 1 H and 2 O
O: 1 with 1 H and 1 Mg and 1 O, 1 with 1 Mg and 1 O


SiO2 clusters (±0.05 eV)

isomer  shape     neighbours per atom  relative energy (eV)
A       straight  1.3                  0.0
B       flat      2.0                  2.5
C       straight  1.3                  4.7

Isomer A (Å):
O (-0.32, -0.57, -1.99); Si (-0.02, -0.77, -0.53); O (0.28, -0.97, 0.93)

Neighbours:
O: 2 with 1 Si
Si: 1 with 2 O

Isomer B (Å):
atom,x,y,z
O,-0.065,-1.228,-1.234
Si,-1.051,0.002,-0.743
O,0.553,-0.041,-0.355

Neighbours:
O: 2 with 1 O and 1 Si
Si: 1 with 2 O

Isomer C (Å):
Si -1.131 1.963 0.120
O -0.798 0.499 0.499
O -0.512 -0.751 0.822

Neighbours:
O: 1 with 1 O and 1 Si, 1 with 1 O
Si: 1 with 1 O


YF3 clusters by size (errors not measured)

units  shape      neighbours per atom  binding energy per unit, from single units (kcal/mol)
2      long       2.0                  31.6
3      flattened  2.5                  47.7
4      compact    2.9                  54.7